Bond strengths (calculated, gas phase, 298.15 K, machine-learned potential, ±0.6 kcal/mol)

C#CCC(=O)C(=CC=C)CCl:

{"bond": "C-H", "radicals_formed": "[C]#CCC(=O)C(=CC=C)CCl + [H] (hydrogen atom)", "bond_dissociation_enthalpy_kcal_per_mol": 133.8}
{"bond": "C-C", "radicals_formed": "[C]#C + [CH2]C(=O)C(=CC=C)CCl", "bond_dissociation_enthalpy_kcal_per_mol": 118.3}
{"bond": "C-C", "radicals_formed": "[CH]=C(CCl)C(=O)CC#C + [CH]=C (vinyl radical)", "bond_dissociation_enthalpy_kcal_per_mol": 116.6}
{"bond": "C-H", "radicals_formed": "[CH]=CC=C(CCl)C(=O)CC#C + [H] (hydrogen atom)", "bond_dissociation_enthalpy_kcal_per_mol": 112.1}
{"bond": "C-H", "radicals_formed": "C#CCC(=O)C(=[C]C=C)CCl + [H] (hydrogen atom)", "bond_dissociation_enthalpy_kcal_per_mol": 101.2}
{"bond": "C-C", "radicals_formed": "C#CCC(=O)[C]=CC=C + [CH2]Cl", "bond_dissociation_enthalpy_kcal_per_mol": 98.2}
{"bond": "C-H", "radicals_formed": "C#CCC(=O)C(=C[C]=C)CCl + [H] (hydrogen atom)", "bond_dissociation_enthalpy_kcal_per_mol": 97.6}
{"bond": "C-C", "radicals_formed": "C#CC[C]=O + C=CC=[C]CCl", "bond_dissociation_enthalpy_kcal_per_mol": 95.1}
{"bond": "C-H", "radicals_formed": "C#C[CH]C(=O)C(=CC=C)CCl + [H] (hydrogen atom)", "bond_dissociation_enthalpy_kcal_per_mol": 87.5}
{"bond": "C-H", "radicals_formed": "C#CCC(=O)C([CH]Cl)=CC=C + [H] (hydrogen atom)", "bond_dissociation_enthalpy_kcal_per_mol": 85.3}
{"bond": "C-C", "radicals_formed": "C#C[CH2] + C=CC=C([C]=O)CCl", "bond_dissociation_enthalpy_kcal_per_mol": 71.1}
{"bond": "C-Cl", "radicals_formed": "C#CCC(=O)C([CH2])=CC=C + [Cl] (chlorine atom)", "bond_dissociation_enthalpy_kcal_per_mol": 67.1}

C#CCC(=O)C(=CC=C)c1ccc(C#N)cc1:

{"bond": "C-C", "radicals_formed": "C#CCC(=O)C(=CC=C)c1cc[c]cc1 + [C]#N", "bond_dissociation_enthalpy_kcal_per_mol": 134.0}
{"bond": "C-H", "radicals_formed": "[C]#CCC(=O)C(=CC=C)c1ccc(C#N)cc1 + [H] (hydrogen atom)", "bond_dissociation_enthalpy_kcal_per_mol": 133.8}
{"bond": "C-C", "radicals_formed": "[C]#C + [CH2]C(=O)C(=CC=C)c1ccc(C#N)cc1", "bond_dissociation_enthalpy_kcal_per_mol": 117.3}
{"bond": "C-C", "radicals_formed": "[CH]=C(C(=O)CC#C)c1ccc(C#N)cc1 + [CH]=C (vinyl radical)", "bond_dissociation_enthalpy_kcal_per_mol": 117.1}
{"bond": "C-H", "radicals_formed": "C#CCC(=O)C(=CC=C)c1c[c]c(C#N)cc1 + [H] (hydrogen atom)", "bond_dissociation_enthalpy_kcal_per_mol": 114.5}
{"bond": "C-C", "radicals_formed": "C#CCC(=O)[C]=CC=C + N#Cc1cc[c]cc1", "bond_dissociation_enthalpy_kcal_per_mol": 114.2}
{"bond": "C-H", "radicals_formed": "C#CCC(=O)C(=CC=C)c1[c]cc(C#N)cc1 + [H] (hydrogen atom)", "bond_dissociation_enthalpy_kcal_per_mol": 113.8}
{"bond": "C-H", "radicals_formed": "[CH]=CC=C(C(=O)CC#C)c1ccc(C#N)cc1 + [H] (hydrogen atom)", "bond_dissociation_enthalpy_kcal_per_mol": 112.8}
{"bond": "C-H", "radicals_formed": "C#CCC(=O)C(=[C]C=C)c1ccc(C#N)cc1 + [H] (hydrogen atom)", "bond_dissociation_enthalpy_kcal_per_mol": 100.9}
{"bond": "C-H", "radicals_formed": "C#CCC(=O)C(=C[C]=C)c1ccc(C#N)cc1 + [H] (hydrogen atom)", "bond_dissociation_enthalpy_kcal_per_mol": 97.4}
{"bond": "C-C", "radicals_formed": "C#CC[C]=O + C=CC=[C]c1ccc(C#N)cc1", "bond_dissociation_enthalpy_kcal_per_mol": 87.8}
{"bond": "C-H", "radicals_formed": "C#C[CH]C(=O)C(=CC=C)c1ccc(C#N)cc1 + [H] (hydrogen atom)", "bond_dissociation_enthalpy_kcal_per_mol": 84.8}
{"bond": "C-C", "radicals_formed": "C#C[CH2] + C=CC=C([C]=O)c1ccc(C#N)cc1", "bond_dissociation_enthalpy_kcal_per_mol": 70.2}